## Bond dissociation enthalpy by substituent (computed, gas phase, 298.15 K, ±0.5 kcal/mol)

| substituent | molecule | product | bond dissociation enthalpy (kcal/mol) |
| --- | --- | --- | --- |
| phenoxy | N#CCC#COc1ccccc1 | N#C[CH]C#COc1ccccc1 + [H] | 82.2 |
| benzyl | N#CCC#CCc1ccccc1 | N#C[CH]C#CCc1ccccc1 + [H] | 83.0 |
| methyl | CC#CCC#N | CC#C[CH]C#N + [H] | 83.1 |
| allyl | C=CCC#CCC#N | C=CCC#C[CH]C#N + [H] | 83.9 |
| H | C#CCC#N | C#C[CH]C#N + [H] | 84.1 |